## Geometry (calculated, gas phase, Å, at the energy minimum)

### COC[C@@H](CC(F)F)C(=O)O, C6H10F2O3

Rotational constants (GHz): 1.759, 0.582, 0.493

21
COC[C@@H](CC(F)F)C(=O)O C6H10F2O3
C 2.2490 -0.7556 2.2029
O 0.9482 -0.5079 1.7002
C 0.9728 -0.0127 0.3722
C -0.4612 0.1186 -0.1253
C -0.4988 0.8828 -1.4425
C -1.8742 1.3757 -1.8098
F -1.7840 2.1348 -2.9343
F -2.3468 2.1907 -0.8216
C -1.1448 -1.2402 -0.2586
O -1.7798 -1.5635 -1.2265
O -1.0144 -2.0617 0.7889
H 2.1365 -1.1280 3.2156
H 2.8338 0.1661 2.2168
H 2.7655 -1.5002 1.5933
H 1.4592 0.9667 0.3553
H 1.5467 -0.6918 -0.2696
H -1.0113 0.6794 0.6354
H -0.1414 0.2556 -2.2580
H 0.1396 1.7652 -1.3778
H -2.6026 0.5895 -1.9795
H -0.3920 -1.6635 1.4230

### CP(C)/C=C/C(=O)OCc1ccc([N+](=O)[O-])cc1, C12H14NO4P

Rotational constants (GHz): 0.677, 0.134, 0.125

32
CP(C)/C=C/C(=O)OCc1ccc([N+](=O)[O-])cc1 C12H14NO4P
C -1.8593 4.5987 -0.6808
P -0.1939 4.6399 0.0947
C 0.8682 4.4429 -1.3847
C -0.1682 2.9726 0.7772
C 0.7723 2.0394 0.5843
C 0.6909 0.7505 1.2991
O -0.1711 0.4254 2.0787
O 1.7308 -0.0436 0.9646
C 1.7346 -1.3414 1.5874
C 0.8598 -2.3047 0.8370
C 1.3308 -2.8989 -0.3343
C 0.5344 -3.7783 -1.0530
C -0.7368 -4.0539 -0.5731
N -1.5858 -4.9895 -1.3231
O -2.6900 -5.2439 -0.8659
O -1.1355 -5.4557 -2.3595
C -1.2346 -3.4832 0.5870
C -0.4254 -2.5994 1.2892
H -1.9722 3.7615 -1.3690
H -2.0190 5.5320 -1.2190
H -2.6170 4.5272 0.0981
H 0.5954 3.5647 -1.9708
H 0.7627 5.3338 -2.0027
H 1.9131 4.3690 -1.0873
H -0.9629 2.7307 1.4784
H 1.6119 2.1744 -0.0826
H 2.7743 -1.6548 1.5513
H 1.4111 -1.2438 2.6206
H 2.3282 -2.6720 -0.6862
H 0.8779 -4.2496 -1.9598
H -2.2304 -3.7287 0.9196
H -0.7943 -2.1212 2.1848

### CP(C)/C=C\C(=O)OCc1ccc([N+](=O)[O-])cc1, C12H14NO4P

Rotational constants (GHz): 0.715, 0.157, 0.139

32
CP(C)/C=C\C(=O)OCc1ccc([N+](=O)[O-])cc1 C12H14NO4P
C -3.7333 1.0173 3.6497
P -2.5727 1.4829 2.2988
C -1.0698 0.6243 2.9189
C -3.1884 0.3093 1.0524
C -2.6772 0.0335 -0.1584
C -1.4522 0.6724 -0.6582
O -0.7581 1.4428 -0.0359
O -1.2009 0.3100 -1.9330
C -0.0153 0.8894 -2.5094
C 1.2131 0.1206 -2.1138
C 1.5125 -1.0807 -2.7573
C 2.6357 -1.8139 -2.4038
C 3.4507 -1.3202 -1.3966
N 4.6467 -2.0855 -1.0186
O 4.8811 -3.1119 -1.6394
O 5.3337 -1.6490 -0.1075
C 3.1818 -0.1324 -0.7361
C 2.0518 0.5870 -1.1026
H -4.7452 1.3179 3.3809
H -3.7214 -0.0515 3.8662
H -3.4552 1.5606 4.5520
H -0.7639 1.1188 3.8409
H -1.2624 -0.4275 3.1284
H -0.2701 0.7166 2.1906
H -4.1309 -0.1724 1.2969
H -3.1745 -0.6479 -0.8340
H 0.0594 1.9304 -2.2048
H -0.1802 0.8277 -3.5814
H 0.8626 -1.4437 -3.5420
H 2.8894 -2.7417 -2.8909
H 3.8457 0.2086 0.0422
H 1.8074 1.5081 -0.5941

### C=CC[C@@H](CS(C)(=O)=O)OC(C)=O, C8H14O4S

Rotational constants (GHz): 0.799, 0.599, 0.415

27
C=CC[C@@H](CS(C)(=O)=O)OC(C)=O C8H14O4S
C -1.4060 -2.2381 2.7487
C -1.6200 -1.5881 1.6061
C -1.5049 -0.1028 1.4571
C -0.4604 0.3273 0.4304
C 0.9204 -0.1956 0.7962
S 2.2702 0.2526 -0.2760
C 2.3002 2.0161 -0.2510
O 3.4626 -0.2260 0.3598
O 1.9591 -0.1693 -1.6122
O -0.8513 -0.2123 -0.8374
C -0.7843 0.6187 -1.9035
C -1.0118 -0.1328 -3.1737
O -0.5595 1.7987 -1.8153
H -1.1344 -1.7087 3.6530
H -1.5020 -3.3119 2.8128
H -1.8892 -2.1428 0.7151
H -1.2552 0.3496 2.4186
H -2.4604 0.3159 1.1349
H -0.4558 1.4134 0.3564
H 0.9379 -1.2864 0.7891
H 1.2010 0.1414 1.7946
H 3.1691 2.2918 -0.8445
H 1.3911 2.3988 -0.7075
H 2.4265 2.3562 0.7735
H -0.1092 -0.7074 -3.3764
H -1.1913 0.5670 -3.9817
H -1.8424 -0.8253 -3.0673

### C=C[C@@H](OC(=O)CS(C)(=O)=O)C1CCC1, C10H16O4S

Rotational constants (GHz): 0.923, 0.316, 0.269

31
C=C[C@@H](OC(=O)CS(C)(=O)=O)C1CCC1 C10H16O4S
C 3.2130 2.1582 0.7616
C 1.8862 2.1191 0.6650
C 1.1421 0.9234 0.1741
O 0.1420 0.6055 1.1878
C -0.0662 -0.6806 1.4492
O 0.5390 -1.6088 0.9709
C -1.1928 -0.8555 2.4360
S -2.6571 -1.4930 1.6304
C -2.2206 -3.1395 1.1794
O -2.8541 -0.7324 0.4320
O -3.6813 -1.5487 2.6292
C 0.4185 1.1813 -1.1256
C 1.2780 1.4046 -2.3886
C 0.2063 0.6290 -3.1864
C -0.2659 0.0022 -1.8560
H 3.8165 1.2931 0.5203
H 3.7285 3.0524 1.0798
H 1.2875 2.9889 0.9104
H 1.8085 0.0672 0.0748
H -0.9120 -1.5577 3.2174
H -1.5124 0.0902 2.8669
H -3.0762 -3.5205 0.6263
H -1.3303 -3.1136 0.5586
H -2.0599 -3.7220 2.0818
H -0.2865 2.0040 -0.9891
H 1.5082 2.4273 -2.6769
H 2.2064 0.8352 -2.3235
H 0.5464 -0.0409 -3.9720
H -0.5450 1.3037 -3.5933
H 0.2628 -0.9286 -1.6505
H -1.3297 -0.1432 -1.6902

### COCn1cc(/C=N\O)nn1, C5H8N4O2

Rotational constants (GHz): 2.319, 0.628, 0.551

19
COCn1cc(/C=N\O)nn1 C5H8N4O2
C -2.8662 0.3551 -0.6770
O -2.3129 0.9944 0.4652
C -1.1792 1.7374 0.1673
N -0.0571 0.9036 -0.2236
C 0.6536 0.0398 0.5280
C 1.5324 -0.5380 -0.3614
C 2.5738 -1.5347 -0.2169
N 2.9446 -2.1535 0.8404
O 2.1953 -1.7530 1.9553
N 1.3017 0.0030 -1.5993
N 0.3406 0.8659 -1.5121
H -3.7758 -0.1342 -0.3467
H -3.1011 1.0881 -1.4516
H -2.1793 -0.3862 -1.0871
H -0.9141 2.2830 1.0681
H -1.3359 2.4206 -0.6696
H 0.4891 -0.0977 1.5782
H 3.1184 -1.8018 -1.1115
H 2.5723 -2.2917 2.6543